# Geometry (calculated, isolated molecules, Å, at the energy minimum)

## CCO[C@@]1(CO)CC[C@@H](COC(C)C)NC1, C12H25NO3

Rotational constants (GHz): 1.026, 0.223, 0.209

41
CCO[C@@]1(CO)CC[C@@H](COC(C)C)NC1
H 2.1338 -0.4105 1.6802
C 1.7311 -0.5931 2.6784
C -0.9749 -0.0041 -0.5847
O -0.1794 0.7048 -2.6971
H 1.6287 1.7644 -5.2556
H 1.0283 2.3460 -2.9152
H -1.0759 1.1930 1.1847
O 0.3183 -0.4547 2.6528
H -1.4498 2.0058 -4.6628
H -1.6112 -0.7427 -1.1021
H -0.1388 1.9143 -1.0228
H -2.2013 -0.4849 2.6125
C -0.5355 -2.6917 2.7430
H -2.4375 -1.5396 1.2243
H 0.4786 0.4209 -5.2168
H -0.3018 3.3472 -4.7829
C 0.2248 -1.7596 0.5528
C -0.7384 2.6148 -4.1048
H 1.8595 0.2503 4.6538
H -1.2471 -3.3787 2.2854
C -0.4140 -1.4259 1.8975
C 2.2622 0.4260 3.6577
H 0.4358 -3.1984 2.7894
H -0.5789 -1.5714 4.2887
N 0.3315 -0.5692 -0.2715
H -1.2768 3.1582 -3.3305
H 0.8032 -0.7822 -1.1409
H -0.4001 -2.5418 0.0921
H 3.3485 0.3696 3.7085
H 2.0146 -1.6043 2.9894
C -0.7860 1.1742 -1.5094
H -2.6536 0.8034 0.4880
O -1.0054 -2.3988 4.0413
C -1.6614 0.4052 0.7085
H 1.9053 0.3914 -4.1728
H -1.7558 1.6370 -1.7189
H 1.2183 -2.1858 0.6947
C -1.7754 -0.7837 1.6556
H 1.9802 1.4289 3.3438
C 1.1435 1.0343 -4.6095
C 0.3530 1.7313 -3.5246

## CCO[C@@]1(CO)O[C@@H](S(C)(=O)=O)CCS1, C8H16O5S2

Rotational constants (GHz): 0.726, 0.322, 0.316

31
CCO[C@@]1(CO)O[C@@H](S(C)(=O)=O)CCS1
H -3.5140 -0.8470 -0.7001
H 2.5916 0.7012 1.0845
H 1.1311 1.7179 1.0533
H 2.5906 2.3078 2.9924
C -0.3063 -2.0522 0.9741
C -0.7334 -0.1826 -1.4486
H 2.4943 0.6425 3.5737
H -4.2929 0.7524 -0.8400
H -1.1138 -1.7236 1.6350
O -0.4211 0.1211 -0.1046
O 0.8599 -0.2165 1.7161
C 1.6717 0.9555 1.6153
H -0.7275 -2.5629 0.1116
C 0.3830 0.2078 -2.4175
H -2.9908 0.5066 0.3639
S -2.2163 0.7538 -1.8407
H 2.5429 0.0301 -2.4032
C 1.9661 1.4165 3.0203
O -2.6487 0.2834 -3.1242
C 0.4447 -0.8009 0.5359
H 1.0449 1.6554 3.5472
C -3.3681 0.2265 -0.6142
O 0.5592 -2.9635 1.6042
S 1.8215 -1.2896 -0.5927
H 0.2206 1.2209 -2.7890
H 0.3642 -0.4744 -3.2644
O -1.9444 2.1446 -1.6371
H 0.9753 -2.4927 2.3320
H 1.8979 1.0517 -1.1239
C 1.7245 0.1435 -1.6956
H -1.0065 -1.2333 -1.5633

## CCO[C@@]1(CO)O[C@H](S(C)(=O)=O)CCS1, C8H16O5S2

Rotational constants (GHz): 0.720, 0.339, 0.315

31
CCO[C@@]1(CO)O[C@H](S(C)(=O)=O)CCS1
H -1.4206 0.6221 0.4980
C -1.2805 -0.4163 0.1839
H -1.0253 -0.0008 -3.2318
C 2.3539 -0.6806 0.3051
H -0.8317 1.2403 -1.9895
O -1.8716 -1.0268 2.6598
O 2.5315 -0.4191 1.6737
H 1.7133 -0.6537 2.1225
C 1.0421 -0.0978 -0.2051
H -0.8802 -3.1790 1.1405
O -3.6732 -1.0659 0.9450
H 3.1919 -0.2316 -0.2248
C -0.7636 0.1716 -2.1901
S 0.9636 -0.3492 -2.0224
O 0.0411 -0.8437 0.4446
H 1.0210 3.6373 1.1251
H 2.1918 2.0091 -1.1864
H -2.5123 -3.5847 1.7482
H 2.7260 1.9241 0.5099
S -2.3181 -1.3287 1.3342
H 2.1353 4.2633 -0.0955
C -1.9464 -3.0230 1.0086
C 1.8817 2.1399 -0.1468
C -1.6829 -0.6161 -1.2657
O 0.8217 1.2284 0.1459
C 1.3522 3.5311 0.0943
H 2.3385 -1.7505 0.0850
H 0.5126 3.7431 -0.5652
H -2.7135 -0.2831 -1.3854
H -1.6271 -1.6748 -1.5219
H -2.2712 -3.2848 0.0064

## CCO[C@@]1(CSc2ccccc2)C[C@@H](C(N)=O)CCS1, C15H21NO2S2

Rotational constants (GHz): 0.394, 0.226, 0.188

41
CCO[C@@]1(CSc2ccccc2)C[C@@H](C(N)=O)CCS1
C -2.3127 3.8209 -0.2087
H -0.4754 4.9326 -0.1739
H -1.0400 2.0475 -1.6948
H -2.1365 -2.3195 -0.3453
H -1.1933 0.0177 -0.8352
C -0.9854 4.0351 0.1470
H 3.3633 -1.0858 0.4603
C 0.8469 -0.5729 -0.4262
C 0.0596 0.4928 -2.5014
C -0.2992 3.0881 0.9012
H 4.8410 -2.6915 1.6278
C -1.2602 -2.7250 -0.8554
O 1.7217 -1.5752 1.6213
C 3.8757 -2.4304 2.0595
H -0.1769 2.3996 -3.1487
S 0.0225 -3.1136 0.3620
H 0.0525 -2.2146 -2.4871
H -3.9917 2.4896 -0.0462
C 0.5806 -1.4139 0.8158
H -2.8096 0.8534 1.3544
C -0.7850 -1.7788 -1.9425
H -2.8439 4.5510 -0.8021
H -1.5457 -3.6889 -1.2750
H -1.5966 -1.6229 -2.6576
C -0.9428 1.9270 1.3339
N -0.5134 1.7232 -2.4866
C -0.4624 -0.8177 1.7587
O 0.8484 0.1452 -3.3613
H 1.1781 0.4135 -0.0886
H -0.5206 -1.4649 2.6309
C -2.2839 1.7271 0.9944
H 0.7406 3.2418 1.1554
H 3.4652 -3.3072 2.5557
S -0.0406 0.8325 2.3886
H 1.6590 -1.0203 -0.9979
C -0.3528 -0.4325 -1.3696
C 2.9392 -1.9481 0.9793
H 4.0278 -1.6508 2.8035
H -1.4448 -0.7890 1.2946
C -2.9562 2.6596 0.2137
H 2.7476 -2.7348 0.2462

## CCO[C@@]1(Cl)C[C@H](C(F)F)CCCN1, C9H16ClF2NO

Rotational constants (GHz): 0.693, 0.473, 0.335

30
CCO[C@@]1(Cl)C[C@H](C(F)F)CCCN1
H 1.8568 0.2711 -0.3896
H -1.1100 0.6020 -0.8635
H 0.6379 2.5517 2.3717
C 0.1570 2.8030 0.3034
H -0.2350 2.8081 -1.7981
C 0.7249 1.9763 1.4519
H -1.5401 -4.4686 0.6449
H -0.3001 0.5563 2.5897
C 0.3788 -0.4121 0.9912
H 0.6209 3.7915 0.3172
H 1.7906 1.7675 1.3135
C -0.4791 -2.6153 0.5506
C 0.8641 -0.1730 -0.4284
H -0.5447 -2.5351 -0.5359
Cl 1.9309 -1.1485 1.8854
H -1.5192 -3.5696 2.1685
C 0.3348 2.2060 -1.0904
H 0.4979 -3.0159 0.8218
O -0.6360 -1.3201 1.1357
C -1.5954 -3.4754 1.0875
C -0.0758 0.3314 -2.6694
H 0.9027 0.4188 -3.1451
F -0.4840 -0.9635 -2.8010
H 0.9778 -1.1429 -0.9054
F -0.9528 1.0861 -3.3831
H -0.9072 2.9433 0.5005
N -0.0351 0.7484 1.6367
H -2.5623 -3.0404 0.8424
H 1.3865 2.2798 -1.3863
C -0.0848 0.7389 -1.2164

## CCO[C@@]1(Cl)CCN(C#CC=O)CC[C@H]1NCN, C12H20ClN3O2

Rotational constants (GHz): 0.594, 0.219, 0.187

38
CCO[C@@]1(Cl)CCN(C#CC=O)CC[C@H]1NCN
C 0.1774 0.6627 0.4440
C -0.9359 -2.4143 -0.5115
C 0.4199 -1.8470 -0.1227
C -1.9789 -0.6335 0.9716
Cl 0.0700 -0.0625 -2.1778
H 1.7636 0.1848 1.6169
C -3.0443 -1.4026 -1.0192
H -0.3876 1.5598 3.0272
H -1.0396 -3.3891 -0.0281
H -0.9834 -2.5675 -1.5867
C 4.1885 0.5919 -1.2187
C 0.6577 1.4812 2.7349
H -5.7696 -0.3635 -2.4336
H 4.7127 1.5173 -1.4524
H 4.6835 0.1171 -0.3736
H 0.5797 3.2264 1.6447
O 2.1287 -0.3596 -0.5618
C 2.7449 0.8862 -0.8937
N 1.1135 2.8179 2.3988
H -1.6078 1.4497 1.3015
H -1.4119 -1.1041 1.7740
H 2.6701 1.5770 -0.0491
H -2.9915 -0.4641 1.3331
H 0.4794 1.6298 0.0205
H 0.5716 -1.9090 0.9546
H 1.2099 1.1515 3.6127
C -1.3441 0.6895 0.5638
H 4.2542 -0.0733 -2.0765
O -5.1420 -1.7060 -3.8003
N 0.7861 0.4150 1.7467
C -3.9424 -1.2791 -1.8339
H -1.7790 1.0110 -0.3831
C -5.0199 -1.1063 -2.7488
N -2.0684 -1.5627 -0.1499
H 1.1796 -2.4716 -0.5918
H 2.0886 2.8261 2.1331
C 0.7355 -0.4067 -0.5168
H 2.2310 1.3278 -1.7481